Heats of reaction, calculated (gas phase, 298.15 K, ±1.8 to 6 kJ/mol):

| reaction | type | heat of reaction (kJ/mol) | ΔG (kJ/mol) | log10 K |
| --- | --- | --- | --- | --- |
| C#CCS(=O)CF + water, O ⇌ C#CCSCF + hydrogen peroxide, OO | reverse of the oxidation of the sulfur atom with hydrogen peroxide | 197.2 | 190.9 | -33.4 |
| C#CCSC(F)Cl + hydrogen chloride, Cl ⇌ C#CCSCF + chlorine, ClCl | reverse of the chlorination of a saturated carbon | 114.6 | 112.1 | -19.6 |
| C#CC(Cl)SCF + hydrogen chloride, Cl ⇌ C#CCSCF + chlorine, ClCl | reverse of the chlorination of a saturated carbon | 101.3 | 99.1 | -17.4 |
| C=CCSCF ⇌ C#CCSCF + hydrogen, [H][H] | reverse of the hydrogenation of the C#C bond to C=C | 178.3 | 140.7 | -24.7 |
| COC(=O)c1cc([N+](=O)[O-])c(CNc2nc(C)[nH]c2C(F)F)cc1Cl + hydrogen chloride, Cl ⇌ COC(=O)c1ccc(CNc2nc(C)[nH]c2C(F)F)c([N+](=O)[O-])c1 + chlorine, ClCl | reverse of the chlorination of the aromatic ring | 97.4 | 94.3 | -16.5 |
| COC(=O)c1cc([N+](=O)[O-])c(CNc2nc(C)[nH]c2C(F)F)c([N+](=O)[O-])c1 + water, O ⇌ COC(=O)c1ccc(CNc2nc(C)[nH]c2C(F)F)c([N+](=O)[O-])c1 + nitric acid, O[N+](=O)[O-] | reverse of the nitration of the aromatic ring with nitric acid | 103.9 | 96.1 | -16.8 |
| CNc1nc(C)[nH]c1C(F)F + COC(=O)c1ccc(C)c([N+](=O)[O-])c1 ⇌ COC(=O)c1ccc(CNc2nc(C)[nH]c2C(F)F)c([N+](=O)[O-])c1 + methane, C | reverse of the exchange of groups with methane | -22.8 | -2.8 | 0.5 |
| COC(=O)c1ccc(CNc2nc(CCl)[nH]c2C(F)F)c([N+](=O)[O-])c1 + hydrogen chloride, Cl ⇌ COC(=O)c1ccc(CNc2nc(C)[nH]c2C(F)F)c([N+](=O)[O-])c1 + chlorine, ClCl | reverse of the chlorination of a saturated carbon | 109.2 | 103.8 | -18.2 |